Tautomeric equilibria (computed, isolated molecules, 298.15 K, from a machine-learned potential, ±0.013 eV)

| tautomer A | tautomer B | ΔH (A to B) (eV) | ΔG (A to B) (eV) |
| --- | --- | --- | --- |
| C=CCC(=O)O | C=CC=C(O)O | 0.876 | 0.881 |